## Reaction enthalpies from bond strengths (computed, gas phase, 298.15 K, bond dissociation enthalpies in kcal/mol, ±0.5 kcal/mol)

C[Si](C)(C)C1CCN=N1 + ClCl (chlorine) -> Cl (hydrogen chloride) + C[Si](C)(CCl)C1CCN=N1: ΔH -25.5 kcal/mol
  broken: H-C in C[Si](C)(C)C1CCN=N1 101.1, Cl-Cl in ClCl (chlorine) 57.8
  formed: H-Cl in Cl (hydrogen chloride) 103.0, C-Cl in C[Si](C)(CCl)C1CCN=N1 81.4

ClCC1CCN=N1 + O (water) -> OCC1CCN=N1 + Cl (hydrogen chloride): ΔH 4.6 kcal/mol
  broken: C-Cl in ClCC1CCN=N1 84.7, O-H in O (water) 118.6
  formed: C-O in OCC1CCN=N1 95.7, Cl-H in Cl (hydrogen chloride) 103.0

Fc1ccc(C2CCN=N2)cc1 + CCl (chloromethane) -> C (methane) + Fc1ccc(C2CCN=N2)c(Cl)c1: ΔH -5.1 kcal/mol
  broken: H-C in Fc1ccc(C2CCN=N2)cc1 113.1, C-Cl in CCl (chloromethane) 83.6
  formed: H-C in C (methane) 104.7, C-Cl in Fc1ccc(C2CCN=N2)c(Cl)c1 97.1

NC1CCN=N1 + Cl (hydrogen chloride) -> ClC1CCN=N1 + N (ammonia): ΔH 2.3 kcal/mol
  broken: C-N in NC1CCN=N1 75.7, Cl-H in Cl (hydrogen chloride) 103.0
  formed: C-Cl in ClC1CCN=N1 69.2, N-H in N (ammonia) 107.2